**Computed bond lengths and angles (gas phase, atoms numbered as in the SMILES, hydrogens last)**

C[Si](C)(C)[C@@H]1CCCC[C@H]1S

| bond | length (Å) |
| --- | --- |
| C1-Si2 | 1.870 |
| Si2-C3 | 1.873 |
| Si2-C4 | 1.870 |
| Si2-C5 | 1.904 |
| C5-C6 | 1.540 |
| C6-C7 | 1.525 |
| C7-C8 | 1.521 |
| C8-C9 | 1.524 |
| C9-C10 | 1.525 |
| C10-S11 | 1.825 |
| C10-C5 | 1.537 |

| angle | value (degrees) |
| --- | --- |
| C1-Si2-C3 | 107.2 |
| C1-Si2-C4 | 110.4 |
| C1-Si2-C5 | 112.6 |
| C3-Si2-C4 | 109.1 |
| C3-Si2-C5 | 108.4 |
| C4-Si2-C5 | 109.0 |
| Si2-C5-C6 | 109.9 |
| Si2-C5-C10 | 114.8 |
| C6-C5-C10 | 108.9 |
| C5-C6-C7 | 113.0 |
| C6-C7-C8 | 111.0 |
| C7-C8-C9 | 110.4 |
| C8-C9-C10 | 111.2 |
| C9-C10-S11 | 110.5 |

O=C(/C=N\O)CO[C@@H](Oc1nnncc1O)c1nn[nH]n1

| bond | length (Å) |
| --- | --- |
| O1=C2 | 1.210 |
| C2-C3 | 1.496 |
| C3=N4 | 1.277 |
| N4-O5 | 1.394 |
| C2-C6 | 1.519 |
| C6-O7 | 1.414 |
| O7-C8 | 1.376 |
| C8-O9 | 1.454 |
| O9-C10 | 1.346 |
| C10:N11 | 1.313 |
| N11:N12 | 1.339 |
| N12:N13 | 1.304 |
| N13:C14 | 1.346 |
| C14:C15 | 1.372 |
| C15-O16 | 1.340 |
| C8-C17 | 1.488 |
| C17:N18 | 1.351 |
| N18:N19 | 1.308 |
| N19:N20 | 1.319 |
| N20:N21 | 1.320 |
| C15:C10 | 1.398 |
| N21:C17 | 1.325 |

| angle | value (degrees) |
| --- | --- |
| O1-C2-C3 | 117.8 |
| O1-C2-C6 | 121.4 |
| C3-C2-C6 | 120.8 |
| C2-C3-N4 | 130.3 |
| C3-N4-O5 | 112.9 |
| C2-C6-O7 | 112.4 |
| C6-O7-C8 | 115.7 |
| O7-C8-O9 | 111.0 |
| O7-C8-C17 | 108.2 |
| O9-C8-C17 | 106.1 |
| C8-O9-C10 | 118.3 |
| O9-C10-N11 | 121.9 |
| O9-C10-C15 | 115.9 |
| N11-C10-C15 | 122.3 |